Calculated geometry and vibrations of N#CCCC(=O)/N=C/Br, C5H5BrN2O (gas phase, Å, at the energy minimum)

14
N#CCCC(=O)/N=C/Br C5H5BrN2O
H 2.093 0.200 1.881
C 1.324 -0.456 2.280
C -0.893 0.300 -1.696
H -1.585 -1.192 -0.295
Br 1.509 -0.788 4.117
N 0.387 -0.969 1.617
H -0.336 -0.365 -2.353
O 1.362 -0.826 -0.473
N 0.276 2.642 -1.629
C -0.231 1.605 -1.684
H -1.433 0.400 0.410
C -0.970 -0.291 -0.293
H -1.894 0.428 -2.105
C 0.390 -0.687 0.224

Vibrational wavenumbers, cm⁻¹: 25, 70, 80, 140, 155, 205, 242, 274, 360, 449, 548, 589, 641, 759, 829, 857, 942, 977, 1016, 1058, 1153, 1216, 1263, 1318, 1368, 1404, 1464, 1472, 1658, 1778, 2301, 3064, 3082, 3111, 3131, 3134
Zero-point energy: 252.0 kJ/mol
Entropy at 298.15 K (vibrations below 60 cm^-1 counted as 60): 420.5 J/(mol K)
Rotational constants (GHz): 3.064, 0.379, 0.364